**Computed effects of one substituent (gas phase, 298.15 K, from a machine-learned potential, ±0.02 eV)**

**Bond dissociation enthalpy**

substituent	molecule	product	bond dissociation enthalpy (eV)
ethynyl	C#CCN(C)C=C	C#C[CH]N(C)C=C + [H]	3.449
propynyl	C=CN(C)CC#CC	C=CN(C)[CH]C#CC + [H]	3.462
vinyl	C=CCN(C)C=C	C=C[CH]N(C)C=C + [H]	3.469
methoxycarbonyl	C=CN(C)CC(=O)OC	C=CN(C)[CH]C(=O)OC + [H]	3.501
2-furyl	C=CN(C)Cc1ccco1	C=CN(C)[CH]c1ccco1 + [H]	3.507
4-chlorophenyl	C=CN(C)Cc1ccc(Cl)cc1	C=CN(C)[CH]c1ccc(Cl)cc1 + [H]	3.570
isopropenyl	C=CN(C)CC(=C)C	C=CN(C)[CH]C(=C)C + [H]	3.573
silyl	C=CN(C)C[SiH3]	C=CN(C)[CH][SiH3] + [H]	3.589
trimethylsilyl	C=CN(C)C[Si](C)(C)C	C=CN(C)[CH][Si](C)(C)C + [H]	3.638
4-pyridyl	C=CN(C)Cc1ccncc1	C=CN(C)[CH]c1ccncc1 + [H]	3.649
methylthio	C=CN(C)CSC	C=CN(C)[CH]SC + [H]	3.862
cyclopropyl	C=CN(C)CC1CC1	C=CN(C)[CH]C1CC1 + [H]	3.884
methylsulfinyl	C=CN(C)CS(C)=O	C=CN(C)[CH]S(C)=O + [H]	3.933
carboxymethyl	C=CN(C)CCC(=O)O	C=CN(C)[CH]CC(=O)O + [H]	3.961
difluoromethyl	C=CN(C)CC(F)F	C=CN(C)[CH]C(F)F + [H]	3.964
isopropyl	C=CN(C)CC(C)C	C=CN(C)[CH]C(C)C + [H]	3.975
benzyl	C=CN(C)CCc1ccccc1	C=CN(C)[CH]Cc1ccccc1 + [H]	4.006
chloro	C=CN(C)CCl	C=CN(C)[CH]Cl + [H]	4.115
trifluoromethoxy	C=CN(C)COC(F)(F)F	C=CN(C)[CH]OC(F)(F)F + [H]	4.137
fluoro	C=CN(C)CF	C=CN(C)[CH]F + [H]	4.230

**Deprotonation enthalpy**

substituent	molecule	product	deprotonation enthalpy (eV)
carboxy	CC(=O)NC(NC(=O)c1ccccc1)C(=O)O	CC(=O)NC([N-]C(=O)c1ccccc1)C(=O)O	14.162
nitro	CC(=O)NC(NC(=O)c1ccccc1)[N+](=O)[O-]	CC(=O)NC([N-]C(=O)c1ccccc1)[N+](=O)[O-]	14.318
cyano	CC(=O)NC(C#N)NC(=O)c1ccccc1	CC(=O)NC(C#N)[N-]C(=O)c1ccccc1	14.352
chloro	CC(=O)NC(Cl)NC(=O)c1ccccc1	CC(=O)NC(Cl)[N-]C(=O)c1ccccc1	14.400
methylsulfonyl	CC(=O)NC(NC(=O)c1ccccc1)S(C)(=O)=O	CC(=O)NC([N-]C(=O)c1ccccc1)S(C)(=O)=O	14.430
fluoro	CC(=O)NC(F)NC(=O)c1ccccc1	CC(=O)NC(F)[N-]C(=O)c1ccccc1	14.574
mercapto	CC(=O)NC(S)NC(=O)c1ccccc1	CC(=O)NC(S)[N-]C(=O)c1ccccc1	14.599
methylthio	CSC(NC(C)=O)NC(=O)c1ccccc1	CSC([N-]C(=O)c1ccccc1)NC(C)=O	14.602
formyl	CC(=O)NC(C=O)NC(=O)c1ccccc1	CC(=O)NC(C=O)[N-]C(=O)c1ccccc1	14.638
acetamido	CC(=O)NC(NC(C)=O)NC(=O)c1ccccc1	CC(=O)NC([N-]C(=O)c1ccccc1)NC(C)=O	14.656
acetyl	CC(=O)NC(NC(=O)c1ccccc1)C(C)=O	CC(=O)NC([N-]C(=O)c1ccccc1)C(C)=O	14.662
acetoxy	CC(=O)NC(NC(=O)c1ccccc1)OC(C)=O	CC(=O)NC([N-]C(=O)c1ccccc1)OC(C)=O	14.677
aminomethyl	CC(=O)NC(CN)NC(=O)c1ccccc1	CC(=O)NC(CN)[N-]C(=O)c1ccccc1	14.729
ethynyl	C#CC(NC(C)=O)NC(=O)c1ccccc1	C#CC([N-]C(=O)c1ccccc1)NC(C)=O	14.759
dimethylamino	CC(=O)NC(NC(=O)c1ccccc1)N(C)C	CC(=O)NC([N-]C(=O)c1ccccc1)N(C)C	14.761
cyclopropyl	CC(=O)NC(NC(=O)c1ccccc1)C1CC1	CC(=O)NC([N-]C(=O)c1ccccc1)C1CC1	14.805
methoxycarbonyl	COC(=O)C(NC(C)=O)NC(=O)c1ccccc1	COC(=O)C([N-]C(=O)c1ccccc1)NC(C)=O	14.810
isopropyl	CC(=O)NC(NC(=O)c1ccccc1)C(C)C	CC(=O)NC([N-]C(=O)c1ccccc1)C(C)C	14.812
methoxy	COC(NC(C)=O)NC(=O)c1ccccc1	COC([N-]C(=O)c1ccccc1)NC(C)=O	14.847
methyl	CC(=O)NC(C)NC(=O)c1ccccc1	CC(=O)NC(C)[N-]C(=O)c1ccccc1	14.919